# Bonds broken and formed, calculated (gas phase, 298.15 K, bond dissociation enthalpies in kJ/mol, machine-learned potential, ±2 kJ/mol)

C#Cc1c[nH]c(F)n1 + O → Oc1c[nH]c(F)n1 + C#C
Broken: C-C in C#Cc1c[nH]c(F)n1 605, O-H in O 496
Formed: C-O in Oc1c[nH]c(F)n1 492, C-H in C#C 557
ΔH = 1101 - 1049 = 52 kJ/mol